Tautomers, computed (isolated molecules, 298.15 K, ±0.016 eV)

| tautomer A | tautomer B | ΔH (A to B) (eV) | ΔG (A to B) (eV) |
| --- | --- | --- | --- |
| CC(=O)NCC(O)O | CC(O)=NCC(O)O | 0.554 | 0.595 |
| CC(=O)NCC(O)O | C=C(O)NCC(O)O | 1.103 | 1.124 |